**Tautomers, calculated (gas phase, 298.15 K, machine-learned potential, ±0.5 kcal/mol)**

tautomer A: tautomer B; ΔH (A to B) (kcal/mol); ΔG (A to B) (kcal/mol); B at equilibrium (%)
- C=C(O)c1cccc(CS(C)(=O)=O)c1: CC(=O)c1cccc(CS(C)(=O)=O)c1; -12.0; -12.3; >99
- C=C(O)OC(C)S(C)(=O)=O: CC(=O)OC(C)S(C)(=O)=O; -24.3; -25.6; >99
- C=CCN=C(O)Nc1ccc(F)cc1: C=CCNC(=O)Nc1ccc(F)cc1; -15.6; -16.3; >99
- C=CCNC(O)=Nc1ccc(F)cc1: C=CCNC(=O)Nc1ccc(F)cc1; -12.2; -12.4; >99
- COCC(C)=C(O)O: COCC(C)C(=O)O; -21.3; -21.6; >99
- OC1=CC([SiH3])CO1: O=C1CC([SiH3])CO1; -24.2; -23.9; >99
- O=S(=O)(CF)NC=[N+]([O-])O: O=[N+]([O-])CNS(=O)(=O)CF; -14.4; -13.9; >99